Enthalpies of isomers of C5H12ClNOSi (calculated, gas phase, 298.15 K, from a machine-learned potential, ±0.4 kcal/mol)

isomer: relative enthalpy (kcal/mol)
- CN(CCCl)C(=O)C[SiH3]: 0.0
- CO/C(C[SiH3])=N/CCCl: 16.5
- CO/C(CCCl)=N/C[SiH3]: 21.0
- C[Si](C)(C)C[C@H](Cl)N=O: 26.6